# Effects of one substituent, computed (isolated molecules, 298.15 K, ±2 kJ/mol)

## Bond dissociation enthalpy

substituent: molecule | product | bond dissociation enthalpy (kJ/mol)
methyl: CCC(C)CC1CC1 | CCC(C)[CH]C1CC1 + [H] | 403.6
cyano: CC(CC#N)CC1CC1 | CC([CH]C1CC1)CC#N + [H] | 407.9
chloro: CC(CCl)CC1CC1 | CC([CH]C1CC1)CCl + [H] | 408.4
acetoxy: CC(=O)OCC(C)CC1CC1 | CC(=O)OCC(C)[CH]C1CC1 + [H] | 407.0
vinyl: C=CCC(C)CC1CC1 | C=CCC(C)[CH]C1CC1 + [H] | 406.8
ethynyl: C#CCC(C)CC1CC1 | C#CCC(C)[CH]C1CC1 + [H] | 408.3
hydroxy: CC(CO)CC1CC1 | CC([CH]C1CC1)CO + [H] | 400.4
methoxycarbonyl: COC(=O)CC(C)CC1CC1 | COC(=O)CC(C)[CH]C1CC1 + [H] | 407.6
H: CC(C)CC1CC1 | CC(C)[CH]C1CC1 + [H] | 406.5
methylsulfonyl: CC(CC1CC1)CS(C)(=O)=O | CC([CH]C1CC1)CS(C)(=O)=O + [H] | 408.1
methylthio: CSCC(C)CC1CC1 | CSCC(C)[CH]C1CC1 + [H] | 410.1
carboxy: CC(CC(=O)O)CC1CC1 | CC([CH]C1CC1)CC(=O)O + [H] | 406.2
amino: CC(CN)CC1CC1 | CC([CH]C1CC1)CN + [H] | 405.4
acetyl: CC(=O)CC(C)CC1CC1 | CC(=O)CC(C)[CH]C1CC1 + [H] | 406.3
formyl: CC(CC=O)CC1CC1 | CC([CH]C1CC1)CC=O + [H] | 410.6
aminomethyl: CC(CCN)CC1CC1 | CC([CH]C1CC1)CCN + [H] | 403.1
ethyl: CCCC(C)CC1CC1 | CCCC(C)[CH]C1CC1 + [H] | 403.6
hydroxymethyl: CC(CCO)CC1CC1 | CC([CH]C1CC1)CCO + [H] | 404.2
isopropyl: CC(C)CC(C)CC1CC1 | CC(C)CC(C)[CH]C1CC1 + [H] | 403.6
trifluoromethyl: CC(CC1CC1)CC(F)(F)F | CC([CH]C1CC1)CC(F)(F)F + [H] | 406.5
mercapto: CC(CS)CC1CC1 | CC([CH]C1CC1)CS + [H] | 407.2
cyclopropyl: CC(CC1CC1)CC1CC1 | CC([CH]C1CC1)CC1CC1 + [H] | 406.2
carbamoyl: CC(CC(N)=O)CC1CC1 | CC([CH]C1CC1)CC(N)=O + [H] | 409.4
nitro: CC(CC1CC1)C[N+](=O)[O-] | CC([CH]C1CC1)C[N+](=O)[O-] + [H] | 403.9
dimethylamino: CC(CC1CC1)CN(C)C | CC([CH]C1CC1)CN(C)C + [H] | 407.5
bromo: CC(CBr)CC1CC1 | CC([CH]C1CC1)CBr + [H] | 406.4
acetamido: CC(=O)NCC(C)CC1CC1 | CC(=O)NCC(C)[CH]C1CC1 + [H] | 405.1
fluoro: CC(CF)CC1CC1 | CC([CH]C1CC1)CF + [H] | 403.7
phenyl: CC(Cc1ccccc1)CC1CC1 | CC([CH]C1CC1)Cc1ccccc1 + [H] | 408.2
benzyl: CC(CCc1ccccc1)CC1CC1 | CC([CH]C1CC1)CCc1ccccc1 + [H] | 411.1
tert-butyl: CC(CC1CC1)CC(C)(C)C | CC([CH]C1CC1)CC(C)(C)C + [H] | 403.2
methoxy: COCC(C)CC1CC1 | COCC(C)[CH]C1CC1 + [H] | 409.0

## Deprotonation enthalpy

substituent: molecule | product | deprotonation enthalpy (kJ/mol)
methoxymethyl: C#CC(N)C(=O)NCCOC | C#CC(N)C(=O)[N-]CCOC | 1482.3
allyl: C#CC(N)C(=O)NCCC=C | C#CC(N)C(=O)[N-]CCC=C | 1467.1
benzyl: C#CC(N)C(=O)NCCc1ccccc1 | C#CC(N)C(=O)[N-]CCc1ccccc1 | 1466.8
methoxycarbonyl: C#CC(N)C(=O)NCC(=O)OC | C#CC(N)C(=O)[N-]CC(=O)OC | 1460.1
amino: C#CC(N)C(=O)NCN | C#CC(N)C(=O)[N-]CN | 1464.7
dimethylamino: C#CC(N)C(=O)NCN(C)C | C#CC(N)C(=O)[N-]CN(C)C | 1469.5
phenyl: C#CC(N)C(=O)NCc1ccccc1 | C#CC(N)C(=O)[N-]Cc1ccccc1 | 1459.5
chloro: C#CC(N)C(=O)NCCl | C#CC(N)C(=O)[N-]CCl | 1433.4
acetyl: C#CC(N)C(=O)NCC(C)=O | C#CC(N)C(=O)[N-]CC(C)=O | 1445.3
carbamoyl: C#CC(N)C(=O)NCC(N)=O | C#CC(N)C(=O)[N-]CC(N)=O | 1427.5
formyl: C#CC(N)C(=O)NCC=O | C#CC(N)C(=O)[N-]CC=O | 1441.0
methylsulfonyl: C#CC(N)C(=O)NCS(C)(=O)=O | C#CC(N)C(=O)[N-]CS(C)(=O)=O | 1407.0
isopropyl: C#CC(N)C(=O)NCC(C)C | C#CC(N)C(=O)[N-]CC(C)C | 1474.4
H: C#CC(N)C(=O)NC | C#CC(N)C(=O)[N-]C | 1483.0
aminomethyl: C#CC(N)C(=O)NCCN | C#CC(N)C(=O)[N-]CCN | 1463.1
methylthio: C#CC(N)C(=O)NCSC | C#CC(N)C(=O)[N-]CSC | 1451.3
fluoro: C#CC(N)C(=O)NCF | C#CC(N)C(=O)[N-]CF | 1448.1
ethyl: C#CC(N)C(=O)NCCC | C#CC(N)C(=O)[N-]CCC | 1477.2
acetamido: C#CC(N)C(=O)NCNC(C)=O | C#CC(N)C(=O)[N-]CNC(C)=O | 1439.5
tert-butyl: C#CC(N)C(=O)NCC(C)(C)C | C#CC(N)C(=O)[N-]CC(C)(C)C | 1470.4
hydroxy: C#CC(N)C(=O)NCO | C#CC(N)C(=O)[N-]CO | 1453.4
mercapto: C#CC(N)C(=O)NCS | C#CC(N)C(=O)[N-]CS | 1445.2
cyano: C#CC(N)C(=O)NCC#N | C#CC(N)C(=O)[N-]CC#N | 1415.4
hydroxymethyl: C#CC(N)C(=O)NCCO | C#CC(N)C(=O)[N-]CCO | 1444.2
methyl: C#CC(N)C(=O)NCC | C#CC(N)C(=O)[N-]CC | 1478.5
cyclopropyl: C#CC(N)C(=O)NCC1CC1 | C#CC(N)C(=O)[N-]CC1CC1 | 1469.8
acetoxy: C#CC(N)C(=O)NCOC(C)=O | C#CC(N)C(=O)[N-]COC(C)=O | 1453.1
methoxy: C#CC(N)C(=O)NCOC | C#CC(N)C(=O)[N-]COC | 1464.4
vinyl: C#CC(N)C(=O)NCC=C | C#CC(N)C(=O)[N-]CC=C | 1468.9
nitro: C#CC(N)C(=O)NC[N+](=O)[O-] | C#CC(N)C(=O)[N-]C[N+](=O)[O-] | 1416.7
trifluoromethyl: C#CC(N)C(=O)NCC(F)(F)F | C#CC(N)C(=O)[N-]CC(F)(F)F | 1430.1
carboxy: C#CC(N)C(=O)NCC(=O)O | C#CC(N)C(=O)[N-]CC(=O)O | 1395.4
ethynyl: C#CCNC(=O)C(N)C#C | C#CC[N-]C(=O)C(N)C#C | 1453.9